Geometry (calculated, gas phase, Å, at the energy minimum)

34
C9H11BFN6O4PS
C 1.8425 -1.1025 2.7632
H 1.9547 1.2782 -2.5724
B -1.7959 1.1832 2.8105
N -0.9147 3.1037 0.1801
H -0.3869 -0.5671 -2.9499
H 1.3875 -3.1388 -1.6528
H 0.0923 -4.2094 -1.0658
O -2.8062 4.0916 -0.0890
N 1.5999 -2.1842 0.7012
H -2.9653 2.6243 3.3376
N -2.8243 3.0555 -0.9487
S -1.7440 -0.1851 1.5586
C 0.3170 -3.3162 -1.6465
N -1.5803 4.0752 0.5971
O -0.8634 1.4385 3.7385
F 2.5825 -0.8214 3.8275
C -1.6781 2.4630 -0.7810
H -0.0489 -3.4672 -2.6620
C 0.3971 -1.6147 0.5976
N -0.1545 0.7287 -1.2976
C -1.2854 1.2629 -1.5118
C 2.3364 -1.9437 1.7814
N 0.6527 -0.5576 2.7242
H -2.0335 0.8681 -2.2027
O -2.9264 1.9248 2.6806
C 2.0595 0.2792 -2.9971
H 3.3087 -2.4056 1.8672
C -0.1014 -0.8137 1.6485
H 1.5821 0.2511 -3.9813
O 1.4930 -0.6979 -2.1389
P -0.5993 -1.9114 -0.9265
H 3.1118 0.0338 -3.0989
H -0.1320 0.7982 3.6813
C 0.1227 -0.5236 -1.9720
SMILES: CO[C@H](/N=C/c1nnon1)[P@@](C)c1ncc(F)nc1SB(O)O